Relaxed molecules, calculated positions (Å). Atoms in the order of the SMILES, hydrogens last

atom x y z
C1 3.61 -2.12 1.89
O2 3.21 -0.79 1.62
C3 2.03 -0.61 1.00
C4 1.68 0.72 0.74
C5 0.49 1.01 0.11
C6 -0.41 0.00 -0.29
B7 -1.74 0.28 -0.99
C8 -2.22 1.71 -1.41
C9 -3.70 1.82 -1.58
F10 -4.06 3.07 -1.99
F11 -4.32 1.61 -0.38
C12 -0.03 -1.32 -0.01
C13 1.17 -1.64 0.62
H14 3.70 -2.70 0.97
H15 4.57 -2.05 2.37
H16 2.90 -2.62 2.55
H17 2.37 1.50 1.04
H18 0.24 2.05 -0.08
H19 -2.42 -0.66 -1.29
H20 -1.76 1.92 -2.39
H21 -1.89 2.51 -0.74
H22 -4.12 1.11 -2.29
H23 -0.70 -2.13 -0.30
H24 1.41 -2.67 0.82

Bonds of each atom but hydrogen, with their lengths:
C1: O2 1.41, H14 1.09, H15 1.08, H16 1.09
O2: C1 1.41, C3 1.35
C3: O2 1.35, C4 1.40, C13 1.39
C4: C3 1.40, C5 1.38, H17 1.08
C5: C4 1.38, C6 1.41, H18 1.09
C6: C5 1.41, B7 1.53, C12 1.40
B7: C6 1.53, C8 1.57, H19 1.20
C8: B7 1.57, C9 1.49, H20 1.10, H21 1.09
C9: C8 1.49, F10 1.36, F11 1.37, H22 1.09
F10: C9 1.36
F11: C9 1.37
C12: C6 1.40, C13 1.39, H23 1.09
C13: C3 1.39, C12 1.39, H24 1.08

Aromatic bonds: C3:C4, C3:C13, C4:C5, C5:C6, C6:C12, C12:C13

SMILES: COc1ccc(BCC(F)F)cc1

---

atom x y z
N1 -2.72 3.60 -0.07
C2 -1.63 2.72 -0.12
C3 -0.62 2.79 0.83
C4 0.48 1.95 0.75
C5 0.60 1.02 -0.28
C6 1.77 0.07 -0.35
N7 1.46 -1.26 0.14
C8 0.97 -2.21 -0.67
O9 0.83 -2.07 -1.88
C10 0.62 -3.55 -0.04
C11 0.54 -3.72 1.45
O12 0.85 -2.91 2.29
C13 -0.41 0.95 -1.24
C14 -1.52 1.79 -1.16
H15 -2.93 3.94 0.85
H16 -3.55 3.25 -0.53
H17 -0.69 3.51 1.64
H18 1.26 2.02 1.50
H19 2.11 -0.04 -1.38
H20 2.60 0.46 0.24
H21 1.41 -1.43 1.14
H22 -0.34 -3.86 -0.47
H23 1.34 -4.28 -0.41
H24 0.16 -4.71 1.76
H25 -0.34 0.24 -2.04
H26 -2.29 1.74 -1.91

Bonds of each atom but hydrogen, with their lengths:
N1: C2 1.40, H15 1.00, H16 1.01
C2: N1 1.40, C3 1.39, C14 1.40
C3: C2 1.39, C4 1.39, H17 1.09
C4: C3 1.39, C5 1.39, H18 1.08
C5: C4 1.39, C6 1.51, C13 1.40
C6: C5 1.51, N7 1.45, H19 1.09, H20 1.09
N7: C6 1.45, C8 1.34, H21 1.02
C8: N7 1.34, O9 1.23, C10 1.52
O9: C8 1.23
C10: C8 1.52, C11 1.50, H22 1.10, H23 1.09
C11: C10 1.50, O12 1.21, H24 1.10
O12: C11 1.21
C13: C5 1.40, C14 1.39, H25 1.07
C14: C2 1.40, C13 1.39, H26 1.08

Double bonds: C8=O9, C11=O12
Aromatic bonds: C2:C3, C2:C14, C3:C4, C4:C5, C5:C13, C13:C14

SMILES: Nc1ccc(CNC(=O)CC=O)cc1

---

atom x y z
N1 -1.22 0.45 2.92
C2 -0.84 -0.67 2.07
C3 -0.04 -0.18 0.87
C4 -0.85 0.74 -0.03
C5 0.00 1.26 -1.17
N6 0.57 0.12 -1.91
N7 1.19 0.49 -3.14
O8 1.40 -0.40 -3.92
O9 1.40 1.68 -3.29
C10 1.20 -0.94 -1.21
O11 2.20 -1.49 -1.61
C12 0.47 -1.35 0.05
H13 -1.89 0.15 3.62
H14 -0.42 0.79 3.43
H15 -0.27 -1.45 2.59
H16 -1.76 -1.15 1.70
H17 0.82 0.39 1.25
H18 -1.23 1.59 0.54
H19 -1.71 0.19 -0.42
H20 -0.60 1.83 -1.87
H21 0.80 1.90 -0.81
H22 1.16 -1.98 0.61
H23 -0.38 -1.96 -0.27

Bonds of each atom but hydrogen, with their lengths:
N1: C2 1.46, H13 1.01, H14 1.01
C2: N1 1.46, C3 1.52, H15 1.10, H16 1.10
C3: C2 1.52, C4 1.52, C12 1.52, H17 1.10
C4: C3 1.52, C5 1.51, H18 1.09, H19 1.09
C5: C4 1.51, N6 1.47, H20 1.08, H21 1.09
N6: C5 1.47, N7 1.43, C10 1.42
N7: N6 1.43, O8 1.20, O9 1.22
O8: N7 1.20
O9: N7 1.22
C10: N6 1.42, O11 1.21, C12 1.51
O11: C10 1.21
C12: C3 1.52, C10 1.51, H22 1.09, H23 1.09

Double bonds: N7=O8, C10=O11

SMILES: NC[C@@H]1CCN([N+](=O)[O-])C(=O)C1

---

atom x y z
C1 2.46 1.16 -2.71
C2 2.13 0.05 -1.76
O3 2.91 -0.81 -1.42
N4 0.78 0.06 -1.33
C5 0.59 -0.19 -0.09
C6 -0.74 -0.26 0.48
C7 -0.92 -0.50 1.78
C8 -2.25 -0.60 2.47
C9 -3.39 -0.40 1.57
N10 -4.27 -0.24 0.84
H11 2.16 2.12 -2.29
H12 1.89 1.02 -3.63
H13 3.52 1.16 -2.93
H14 1.44 -0.36 0.58
H15 -1.58 -0.10 -0.20
H16 -0.06 -0.65 2.42
H17 -2.31 0.13 3.27
H18 -2.36 -1.58 2.94

Bonds of each atom but hydrogen, with their lengths:
C1: C2 1.50, H11 1.09, H12 1.09, H13 1.08
C2: C1 1.50, O3 1.21, N4 1.42
O3: C2 1.21
N4: C2 1.42, C5 1.28
C5: N4 1.28, C6 1.45, H14 1.10
C6: C5 1.45, C7 1.33, H15 1.09
C7: C6 1.33, C8 1.50, H16 1.08
C8: C7 1.50, C9 1.47, H17 1.08, H18 1.09
C9: C8 1.47, N10 1.15
N10: C9 1.15

Double bonds: C2=O3, N4=C5, C6=C7
Triple bond: C9#N10

SMILES: CC(=O)/N=C/C=C/CC#N

---

atom x y z
O1 -1.28 -0.40 1.58
C2 -1.30 -0.35 0.38
C3 -1.25 0.90 -0.45
C4 0.17 1.46 -0.63
C5 0.97 1.68 0.68
C6 1.80 0.42 0.37
C7 1.25 0.43 -1.07
O8 -1.37 -1.46 -0.41
C9 -1.38 -2.68 0.27
Br10 0.42 -3.32 0.63
H11 -1.86 1.64 0.05
H12 -1.67 0.68 -1.43
H13 0.09 2.34 -1.26
H14 0.39 1.67 1.61
H15 1.56 2.59 0.64
H16 2.88 0.50 0.48
H17 1.46 -0.45 0.94
H18 1.95 0.87 -1.78
H19 0.89 -0.51 -1.47
H20 -1.87 -2.60 1.24
H21 -1.84 -3.41 -0.38

Bonds of each atom but hydrogen, with their lengths:
O1: C2 1.20
C2: O1 1.20, C3 1.50, O8 1.36
C3: C2 1.50, C4 1.54, H11 1.08, H12 1.09
C4: C3 1.54, C5 1.55, C7 1.56, H13 1.09
C5: C4 1.55, C6 1.54, H14 1.10, H15 1.09
C6: C5 1.54, C7 1.54, H16 1.09, H17 1.09
C7: C4 1.56, C6 1.54, H18 1.09, H19 1.08
O8: C2 1.36, C9 1.40
C9: O8 1.40, Br10 1.94, H20 1.09, H21 1.08
Br10: C9 1.94

Double bond: O1=C2

SMILES: O=C(CC1CCC1)OCBr

---

atom x y z
O1 0.69 -2.05 -1.31
C2 0.81 -1.47 -0.27
O3 1.59 -1.92 0.73
C4 0.12 -0.18 0.01
C5 -0.75 0.55 -0.83
C6 -1.07 1.62 -0.06
O7 -0.46 1.55 1.13
N8 0.29 0.40 1.17
H9 1.54 -1.30 1.47
H10 -1.06 0.31 -1.83
H11 -1.70 2.48 -0.22

Bonds of each atom but hydrogen, with their lengths:
O1: C2 1.20
C2: O1 1.20, O3 1.35, C4 1.49
O3: C2 1.35, H9 0.97
C4: C2 1.49, C5 1.41, N8 1.31
C5: C4 1.41, C6 1.36, H10 1.07
C6: C5 1.36, O7 1.34, H11 1.08
O7: C6 1.34, N8 1.37
N8: C4 1.31, O7 1.37

Double bond: O1=C2
Aromatic bonds: C4:C5, C4:N8, C5:C6, C6:O7, O7:N8

SMILES: O=C(O)c1ccon1

---

atom x y z
C1 -2.46 0.84 -2.58
C2 -2.49 0.20 -1.41
C3 -3.58 -0.76 -1.04
C4 -1.44 0.42 -0.38
O5 -1.51 -0.16 0.69
C6 -0.30 1.38 -0.66
C7 0.74 1.33 0.44
C8 1.51 0.03 0.45
O9 1.46 -0.74 -0.49
C10 2.34 -0.24 1.64
C11 2.44 -1.69 2.07
C12 3.61 -1.04 1.42
H13 -3.23 0.68 -3.32
H14 -1.67 1.53 -2.84
H15 -4.30 -0.85 -1.84
H16 -4.08 -0.44 -0.13
H17 -3.15 -1.75 -0.83
H18 0.16 1.12 -1.62
H19 -0.71 2.38 -0.76
H20 0.28 1.47 1.42
H21 1.47 2.14 0.32
H22 2.34 0.51 2.42
H23 2.47 -1.88 3.13
H24 1.87 -2.39 1.47
H25 3.82 -1.30 0.40
H26 4.45 -0.78 2.04

Bonds of each atom but hydrogen, with their lengths:
C1: C2 1.33, H13 1.08, H14 1.08
C2: C1 1.33, C3 1.50, C4 1.49
C3: C2 1.50, H15 1.08, H16 1.09, H17 1.10
C4: C2 1.49, O5 1.22, C6 1.52
O5: C4 1.22
C6: C4 1.52, C7 1.51, H18 1.10, H19 1.09
C7: C6 1.51, C8 1.51, H20 1.09, H21 1.10
C8: C7 1.51, O9 1.22, C10 1.48
O9: C8 1.22
C10: C8 1.48, C11 1.52, C12 1.52, H22 1.08
C11: C10 1.52, C12 1.49, H23 1.08, H24 1.08
C12: C10 1.52, C11 1.49, H25 1.07, H26 1.08

Double bonds: C1=C2, C4=O5, C8=O9

SMILES: C=C(C)C(=O)CCC(=O)C1CC1

---

atom x y z
N1 -1.29 1.95 4.18
C2 -0.74 2.00 2.90
C3 -0.68 0.97 2.03
C4 -0.18 1.13 0.69
C5 -0.10 0.14 -0.22
C6 0.42 0.35 -1.55
C7 0.53 -0.57 -2.54
C8 0.16 -2.02 -2.45
N9 1.30 -2.94 -2.55
H10 -0.90 2.60 4.84
H11 -1.38 1.03 4.56
H12 -0.40 2.98 2.60
H13 -1.02 -0.01 2.34
H14 0.16 2.12 0.41
H15 -0.44 -0.85 0.06
H16 0.76 1.36 -1.77
H17 0.95 -0.25 -3.48
H18 -0.36 -2.23 -1.52
H19 -0.53 -2.27 -3.25
H20 1.75 -2.82 -3.44
H21 1.99 -2.69 -1.85

Bonds of each atom but hydrogen, with their lengths:
N1: C2 1.39, H10 1.01, H11 1.00
C2: N1 1.39, C3 1.35, H12 1.08
C3: C2 1.35, C4 1.44, H13 1.08
C4: C3 1.44, C5 1.35, H14 1.08
C5: C4 1.35, C6 1.44, H15 1.08
C6: C5 1.44, C7 1.36, H16 1.09
C7: C6 1.36, C8 1.50, H17 1.08
C8: C7 1.50, N9 1.47, H18 1.09, H19 1.09
N9: C8 1.47, H20 1.00, H21 1.01

Double bonds: C2=C3, C4=C5, C6=C7

SMILES: N/C=C/C=C/C=C\CN